Isomers, calculated (gas phase, 298.15 K, from a machine-learned potential, ±1.2 kJ/mol):

**C12H16FP**

isomer: relative enthalpy (kJ/mol)
- CP(C)[C@H]1CC[C@@H]1c1ccc(F)cc1: 0.0
- CP(C)[C@H]1CC[C@H]1c1ccc(F)cc1: 2.5

**C16H25N5OS**

- CC[C@H]1CN[C@]23[C@@H](CCC[C@@H]2NC(=O)c2nnsn2)CC[C@H]3C1: 0.0
- CC[C@H]1CN[C@]23[C@H](CCC[C@@H]2NC(=O)c2nnsn2)CC[C@@H]3C1: 16.2
- CC[C@H]1CN[C@@]23[C@H](CCC[C@H]2NC(=O)c2nnsn2)CC[C@H]3C1: 90.8

**C12H12ClNO3**

- C=CO[C@H](/C=C/CCl)c1ccc([N+](=O)[O-])cc1: 0.0
- C=CO[C@H](/C=C\CCl)c1ccc([N+](=O)[O-])cc1: 7.6

**C9H12BNO2**

- OB(O)[C@H]1N[C@H]1Cc1ccccc1: 0.0
- OB(O)[C@H]1N[C@@H]1Cc1ccccc1: 1.9

**C12H15NO3**

- C=C[C@H](OC/C=C\NC(C)=O)c1ccco1: 0.0
- C=C[C@H](OC/C=C/NC(C)=O)c1ccco1: 12.7

**C6H11FO2S**

- O[C@H](F)CO[C@@H]1CCCS1: 0.0
- CS[C@H](O)CC(=O)CCF: 11.0
- COCCSC(=O)CCF: 40.9
- CS(=O)(=O)[C@H](F)CC1CC1: 110.7

**C15H10N4O2**

- O=[N+]([O-])c1ccc(/C=N/c2ccnc3ccccc23)nc1: 0.0
- O=[N+]([O-])c1ccc(/C=N\c2ccnc3ccccc23)nc1: 18.9

**C12H24N5O2P**

- CC(C)/C(=C\C[P@](c1cn[nH]c1)C(NO)NO)N(C)C: 0.0
- CC(C)/C(=C/C[P@](c1cn[nH]c1)C(NO)NO)N(C)C: 11.3